## Enthalpies of isomers, calculated (isolated molecules, 298.15 K)

### C11H16O2 (±0.6 kcal/mol)

isomer	enthalpy above the lowest of these (kcal/mol)
C=C(C)C(=O)CCC(=O)C1CCC1	0.0
C=CO[C@@H](/C=C/C(=C)C)CC(C)=O	14.7

### C7H8O2 (±0.19 kcal/mol)

isomer	enthalpy above the lowest of these (kcal/mol)
CC#C[C@@H](O)/C=C/C=O	0.0
CC#C[C@@H](O)/C=C\C=O	2.7

### C4H7NO5 (±0.5 kcal/mol)

isomer	enthalpy above the lowest of these (kcal/mol)
O=C(O)CN(CO)C(=O)O	0.0
N[C@@H](C(=O)O)C(=O)OCO	11.8
C[C@@H](CC(=O)O)O[N+](=O)[O-]	99.6

### C6H13F (±0.3 kcal/mol)

isomer	enthalpy above the lowest of these (kcal/mol)
C[C@@H](F)C(C)(C)C	0.0
CCCCCCF	7.8

### C6H10O3 (±0.19 kcal/mol)

isomer	enthalpy above the lowest of these (kcal/mol)
CO[C@@H]1CO[C@H](C=O)C1	0.0
CO[C@@H]1CO[C@@H](C=O)C1	1.7

### C6H11NO2S (±0.5 kcal/mol)

isomer	enthalpy above the lowest of these (kcal/mol)
O=C(O)N1CCC(S)CC1	0.0
CS[C@@H]1CCN(C(=O)O)C1	5.7
O=C(O)[C@@H]1CCC[C@@H](S)N1	7.6
O=C(O)C1CCN(S)CC1	17.4
CC(=O)N1CCO[C@@H](S)C1	24.1
CSN1CC[C@@H](C(=O)O)C1	24.2
CC(=O)O[C@@H]1CCN(S)C1	28.1
CS[C@@H]1CN(C=O)CCO1	29.6
CC(=O)[C@@H]1CN(S)CCO1	44.9
CC(=O)ON1CC[C@@H](S)C1	53.1
CSN1CCO[C@@H](C=O)C1	53.2
O=[N+]([O-])CSCC1CCC1	103.9

### C6H15NO3SSi (±0.2 kcal/mol)

isomer	enthalpy above the lowest of these (kcal/mol)
C[Si](C)(C)/C(CS(C)(=O)=O)=N/O	0.0
C[Si](C)(C)/C(CS(C)(=O)=O)=N\O	0.4

### C15H24FN3O2 (±0.9 kcal/mol)

isomer	enthalpy above the lowest of these (kcal/mol)
CC(=O)N[C@@H](N)c1cncc(OCF)c1[C@H](C)C(C)(C)C	0.0
C[C@@H](CO)O[C@H]1c2c(cnnc2N(C)C)[C@@H]1C(C)(C)CF	65.4